**Bond lengths and angles, calculated (isolated molecules, atoms numbered as in the SMILES, hydrogens last)**

C#C/C=C/C=N:

bond,length (Å)
C1#C2,1.208
C2-C3,1.421
C3=C4,1.344
C4-C5,1.455
C5=N6,1.278
C1-H7,1.061
C3-H8,1.084
C4-H9,1.082
C5-H10,1.093
N6-H11,1.017

angle,value (degrees)
C1-C2-C3,178.9
C2-C3-C4,123.6
C3-C4-C5,121.4
C4-C5-N6,120.5

C#C/C=C\C=N:

bond,length (Å)
C1#C2,1.208
C2-C3,1.424
C3=C4,1.346
C4-C5,1.456
C5=N6,1.279
C1-H7,1.062
C3-H8,1.081
C4-H9,1.081
C5-H10,1.090
N6-H11,1.017

angle,value (degrees)
C1-C2-C3,178.2
C2-C3-C4,124.2
C3-C4-C5,123.7
C4-C5-N6,119.8

C#C/C=C/C=N\C:

bond,length (Å)
C1#C2,1.208
C2-C3,1.421
C3=C4,1.346
C4-C5,1.460
C5=N6,1.277
N6-C7,1.458
C1-H8,1.062
C3-H9,1.084
C4-H10,1.081
C5-H11,1.089
C7-H12,1.085
C7-H13,1.092
C7-H14,1.092

angle,value (degrees)
C1-C2-C3,178.9
C2-C3-C4,123.7
C3-C4-C5,120.6
C4-C5-N6,127.8
C5-N6-C7,118.2

C#C/C=C\C=N\C:

bond,length (Å)
C1#C2,1.208
C2-C3,1.424
C3=C4,1.346
C4-C5,1.454
C5=N6,1.275
N6-C7,1.448
C1-H8,1.061
C3-H9,1.081
C4-H10,1.081
C5-H11,1.094
C7-H12,1.089
C7-H13,1.095
C7-H14,1.089

angle,value (degrees)
C1-C2-C3,178.3
C2-C3-C4,124.2
C3-C4-C5,123.8
C4-C5-N6,120.3
C5-N6-C7,116.8

C#C/C=C/C=N/C(=O)O:

bond,length (Å)
C1#C2,1.207
C2-C3,1.419
C3=C4,1.346
C4-C5,1.445
C5=N6,1.282
N6-C7,1.432
C7=O8,1.197
C7-O9,1.336
C1-H10,1.062
C3-H11,1.084
C4-H12,1.081
C5-H13,1.092
O9-H14,0.964

angle,value (degrees)
C1-C2-C3,178.8
C2-C3-C4,123.6
C3-C4-C5,120.4
C4-C5-N6,121.0
C5-N6-C7,113.9
N6-C7-O8,127.0
N6-C7-O9,110.4
O8-C7-O9,122.6

C#C/C=C/C=N\C(=O)O:

bond,length (Å)
C1#C2,1.207
C2-C3,1.420
C3=C4,1.345
C4-C5,1.454
C5=N6,1.277
N6-C7,1.396
C7=O8,1.202
C7-O9,1.343
C1-H10,1.062
C3-H11,1.084
C4-H12,1.082
C5-H13,1.087
O9-H14,0.965

angle,value (degrees)
C1-C2-C3,178.7
C2-C3-C4,123.6
C3-C4-C5,120.2
C4-C5-N6,126.8
C5-N6-C7,119.4
N6-C7-O8,125.4
N6-C7-O9,110.5
O8-C7-O9,124.0